# Geometry (calculated, gas phase, Å, at the energy minimum)

## c1n[nH]c(OC[C@H]2C[C@@H]3CC[C@@H]3N2)n1, C9H14N4O

28
C9H14N4O
C 2.9970 -2.3856 -1.5124
N 3.2045 -3.3337 -0.6272
N 1.9868 -3.4133 -0.0169
C 1.1452 -2.5274 -0.5714
O -0.1060 -2.4395 -0.1397
C -0.9080 -1.4334 -0.7966
C -0.6682 -0.0699 -0.2027
C -1.5088 1.0182 -0.8663
C -1.5248 2.1262 0.1810
C -0.1961 2.9095 0.3234
C 0.0760 2.2175 1.6807
C -1.2395 1.4045 1.5308
N -1.1309 -0.0060 1.1834
N 1.7397 -1.8458 -1.5238
H 3.7745 -2.0608 -2.1805
H 1.8102 -4.0772 0.7131
H -1.9344 -1.7407 -0.6146
H -0.6808 -1.4441 -1.8613
H 0.3969 0.1743 -0.3125
H -1.0912 1.3435 -1.8187
H -2.5186 0.6387 -1.0354
H -2.4193 2.7421 0.1381
H -0.3150 3.9887 0.3822
H 0.5306 2.6837 -0.4566
H 0.9765 1.6049 1.7203
H 0.0765 2.8936 2.5333
H -1.9555 1.5413 2.3385
H -0.5174 -0.5092 1.8117

Rotational constants (GHz): 1.565, 0.362, 0.346

## c1n[nH]c2c1[C@H]1CCCC[C@@H]1NC2, C10H15N3

28
C10H15N3
C -0.2598 1.6795 -2.3686
N -0.4873 2.9895 -2.3595
N -0.7456 3.2737 -1.0659
C -0.6896 2.1841 -0.2673
C -0.3707 1.1192 -1.0771
C -0.2209 -0.2641 -0.5305
C 0.9161 -1.0742 -1.1465
C 0.9611 -2.4699 -0.5322
C 1.0803 -2.4058 0.9888
C -0.0167 -1.5446 1.6120
C -0.0260 -0.1589 0.9911
N -1.0085 0.7074 1.6457
C -0.8955 2.1004 1.2127
H -0.0252 1.1943 -3.3010
H -0.9508 4.2214 -0.8115
H -1.1519 -0.8235 -0.6979
H 0.7920 -1.1354 -2.2292
H 1.8608 -0.5525 -0.9642
H 0.0437 -3.0035 -0.7981
H 1.7911 -3.0412 -0.9498
H 2.0532 -1.9806 1.2527
H 1.0517 -3.4112 1.4108
H 0.1197 -1.4581 2.6901
H -0.9933 -2.0125 1.4466
H 0.9530 0.3059 1.1649
H -1.9377 0.3687 1.4222
H -0.0509 2.5554 1.7370
H -1.7924 2.6364 1.5249

Rotational constants (GHz): 1.612, 0.618, 0.465

## c1n[nH]c2c1[C@H]1CCCCC[C@H]1C2, C11H16N2

29
C11H16N2
C -2.9745 -0.8356 -1.2678
N -3.1231 -1.0148 -2.5807
N -1.9657 -0.5710 -3.1272
C -1.1132 -0.1122 -2.1900
C -1.7197 -0.2629 -0.9753
C -0.8187 0.1508 0.1503
C -0.3786 -1.0394 1.0099
C 0.2111 -0.6465 2.3632
C 1.6318 -0.0956 2.3354
C 1.8503 1.1143 1.4312
C 1.7273 0.7861 -0.0576
C 0.3210 0.9003 -0.6289
C 0.2683 0.4352 -2.1158
H -3.7793 -1.1211 -0.6115
H -1.8600 -0.6058 -4.1227
H -1.3143 0.8623 0.8164
H -1.2632 -1.6549 1.1869
H 0.3194 -1.6697 0.4502
H 0.1980 -1.5192 3.0194
H -0.4522 0.0925 2.8243
H 2.3149 -0.8881 2.0144
H 1.9205 0.1635 3.3564
H 2.8495 1.5072 1.6260
H 1.1496 1.9129 1.6948
H 2.1111 -0.2241 -0.2302
H 2.3705 1.4536 -0.6364
H 0.0430 1.9574 -0.6204
H 1.0164 -0.3372 -2.3146
H 0.4599 1.2621 -2.7998

Rotational constants (GHz): 1.868, 0.536, 0.442